# Computed enthalpies of homolysis (gas phase, 298.15 K, from a machine-learned potential, ±0.02 eV)

## CC(C)(C)CNC(=O)C(N)C#N

bond: radicals formed; enthalpy of homolysis (eV)
C-C: CC(C)(C)CN[C]=O + N#C[CH]N; 3.047
C-H: CC(C)(C)CNC(=O)[C](N)C#N + [H] (hydrogen atom); 3.182
C-N: CC(C)(C)CNC(=O)[CH]C#N + [NH2] (amino radical); 3.260
C-C: C[C](C)C (tert-butyl radical) + [CH2]NC(=O)C(N)C#N; 3.551
C-C: [CH3] (methyl radical) + C[C](C)CNC(=O)C(N)C#N; 3.837
C-H: CC(C)(C)[CH]NC(=O)C(N)C#N + [H] (hydrogen atom); 4.105
C-N: [CH2]C(C)(C)C + N#CC(N)C([NH])=O; 4.368
C-N: CC(C)(C)C[NH] + N#CC(N)[C]=O; 4.375
N-H: CC(C)(C)CNC(=O)C([NH])C#N + [H] (hydrogen atom); 4.437
C-H: [CH2]C(C)(C)CNC(=O)C(N)C#N + [H] (hydrogen atom); 4.438
C-C: CC(C)(C)CNC(=O)[CH]N + [C]#N; 4.447
N-H: CC(C)(C)C[N]C(=O)C(N)C#N + [H] (hydrogen atom); 4.701

## CC(C)(C)CNC(=O)C(N)C(=O)O

C-C: CC(C)(C)CN[C]=O + N[CH]C(=O)O; 3.182
C-H: CC(C)(C)CNC(=O)[C](N)C(=O)O + [H] (hydrogen atom); 3.273
C-C: C[C](C)C (tert-butyl radical) + [CH2]NC(=O)C(N)C(=O)O; 3.567
C-C: CC(C)(C)CNC(=O)[CH]N + O=[C]O; 3.598
C-N: CC(C)(C)CNC(=O)[CH]C(=O)O + [NH2] (amino radical); 3.636
C-C: [CH3] (methyl radical) + C[C](C)CNC(=O)C(N)C(=O)O; 3.841
C-H: CC(C)(C)[CH]NC(=O)C(N)C(=O)O + [H] (hydrogen atom); 4.104
C-N: [CH2]C(C)(C)C + [NH]C(=O)C(N)C(=O)O; 4.415
C-H: [CH2]C(C)(C)CNC(=O)C(N)C(=O)O + [H] (hydrogen atom); 4.450
N-H: CC(C)(C)CNC(=O)C([NH])C(=O)O + [H] (hydrogen atom); 4.471
C-N: CC(C)(C)C[NH] + NC([C]=O)C(=O)O; 4.558
N-H: CC(C)(C)C[N]C(=O)C(N)C(=O)O + [H] (hydrogen atom); 4.823
O-H: CC(C)(C)CNC(=O)C(N)C([O])=O + [H] (hydrogen atom); 4.973
C-O: CC(C)(C)CNC(=O)C(N)[C]=O + [OH] (hydroxyl radical); 4.984

## CC(C)(C)CNC(=O)C(N)C(C)(C)C

C-C: CC(C)(C)CNC(=O)[CH]N + C[C](C)C (tert-butyl radical); 3.155
C-C: C[C](C)C (tert-butyl radical) + [CH2]NC(=O)C(N)C(C)(C)C; 3.518
C-C: CC(C)(C)CN[C]=O + CC(C)(C)[CH]N; 3.557
C-N: CC(C)(C)[CH]C(=O)NCC(C)(C)C + [NH2] (amino radical); 3.580
C-C: C[C](C)C(N)C(=O)NCC(C)(C)C + [CH3] (methyl radical); 3.686
C-H: CC(C)(C)CNC(=O)[C](N)C(C)(C)C + [H] (hydrogen atom); 3.731
C-C: [CH3] (methyl radical) + C[C](C)CNC(=O)C(N)C(C)(C)C; 3.830
C-H: CC(C)(C)[CH]NC(=O)C(N)C(C)(C)C + [H] (hydrogen atom); 4.070
C-N: CC(C)(C)C[NH] + CC(C)(C)C(N)[C]=O; 4.220
C-N: [CH2]C(C)(C)C + CC(C)(C)C(N)C([NH])=O; 4.287
N-H: CC(C)(C)CNC(=O)C([NH])C(C)(C)C + [H] (hydrogen atom); 4.336
C-H: [CH2]C(C)(C)CNC(=O)C(N)C(C)(C)C + [H] (hydrogen atom); 4.443
C-H: [CH2]C(C)(C)C(N)C(=O)NCC(C)(C)C + [H] (hydrogen atom); 4.453
N-H: CC(C)(C)C[N]C(=O)C(N)C(C)(C)C + [H] (hydrogen atom); 4.698

## CC(C)(C)CNC(=O)C(N)C=O

C-C: CC(C)(C)CN[C]=O + N[CH]C=O; 2.886
C-C: CC(C)(C)CNC(=O)[CH]N + [CH]=O (formyl radical); 3.141
C-H: CC(C)(C)CNC(=O)[C](N)C=O + [H] (hydrogen atom); 3.353
C-N: CC(C)(C)CNC(=O)[CH]C=O + [NH2] (amino radical); 3.454
C-C: C[C](C)C (tert-butyl radical) + [CH2]NC(=O)C(N)C=O; 3.535
C-C: [CH3] (methyl radical) + C[C](C)CNC(=O)C(N)C=O; 3.840
C-H: CC(C)(C)CNC(=O)C(N)[C]=O + [H] (hydrogen atom); 4.058
C-H: CC(C)(C)[CH]NC(=O)C(N)C=O + [H] (hydrogen atom); 4.090
N-H: CC(C)(C)CNC(=O)C([NH])C=O + [H] (hydrogen atom); 4.424
C-H: [CH2]C(C)(C)CNC(=O)C(N)C=O + [H] (hydrogen atom); 4.433
C-N: CC(C)(C)C[NH] + NC([C]=O)C=O; 4.441
C-N: [CH2]C(C)(C)C + [NH]C(=O)C(N)C=O; 4.480
N-H: CC(C)(C)C[N]C(=O)C(N)C=O + [H] (hydrogen atom); 4.826

## CC(C)(C)CNC(=O)C(N)O

C-N: CC(C)(C)CNC(=O)[CH]O + [NH2] (amino radical); 3.485
C-C: C[C](C)C (tert-butyl radical) + [CH2]NC(=O)C(N)O; 3.540
C-H: CC(C)(C)CNC(=O)[C](N)O + [H] (hydrogen atom); 3.710
C-C: CC(C)(C)CN[C]=O + N[CH]O; 3.811
C-C: [CH3] (methyl radical) + C[C](C)CNC(=O)C(N)O; 3.846
C-O: CC(C)(C)CNC(=O)[CH]N + [OH] (hydroxyl radical); 3.883
C-H: CC(C)(C)[CH]NC(=O)C(N)O + [H] (hydrogen atom); 4.096
C-N: [CH2]C(C)(C)C + [NH]C(=O)C(N)O; 4.419
N-H: CC(C)(C)CNC(=O)C([NH])O + [H] (hydrogen atom); 4.424
C-H: [CH2]C(C)(C)CNC(=O)C(N)O + [H] (hydrogen atom); 4.432
C-N: CC(C)(C)C[NH] + NC(O)[C]=O; 4.499
O-H: CC(C)(C)CNC(=O)C(N)[O] + [H] (hydrogen atom); 4.689
N-H: CC(C)(C)C[N]C(=O)C(N)O + [H] (hydrogen atom); 4.796

## CC(C)(C)CNC(=O)C(N)S(C)(=O)=O

C-S: CC(C)(C)CNC(=O)[CH]N + C[S](=O)=O; 2.620
C-S: CC(C)(C)CNC(=O)C(N)[S](=O)=O + [CH3] (methyl radical); 3.098
C-C: CC(C)(C)CN[C]=O + CS(=O)(=O)[CH]N; 3.486
C-H: CC(C)(C)CNC(=O)[C](N)S(C)(=O)=O + [H] (hydrogen atom); 3.535
C-C: C[C](C)C (tert-butyl radical) + [CH2]NC(=O)C(N)S(C)(=O)=O; 3.573
C-N: CC(C)(C)CNC(=O)[CH]S(C)(=O)=O + [NH2] (amino radical); 3.834
C-C: [CH3] (methyl radical) + C[C](C)CNC(=O)C(N)S(C)(=O)=O; 3.839
C-H: CC(C)(C)[CH]NC(=O)C(N)S(C)(=O)=O + [H] (hydrogen atom); 4.122
C-N: [CH2]C(C)(C)C + CS(=O)(=O)C(N)C([NH])=O; 4.414
N-H: CC(C)(C)CNC(=O)C([NH])S(C)(=O)=O + [H] (hydrogen atom); 4.425
C-H: [CH2]C(C)(C)CNC(=O)C(N)S(C)(=O)=O + [H] (hydrogen atom); 4.449
C-N: CC(C)(C)C[NH] + CS(=O)(=O)C(N)[C]=O; 4.501
C-H: [CH2]S(=O)(=O)C(N)C(=O)NCC(C)(C)C + [H] (hydrogen atom); 4.511
N-H: CC(C)(C)C[N]C(=O)C(N)S(C)(=O)=O + [H] (hydrogen atom); 4.807